**Computed geometry and vibrations (isolated molecules, Å, at the energy minimum)**

CSCSCC(C)(C)C, C7H16S2:

25
C7H16S2
H -0.3562 1.1598 2.9890
H 0.1128 -1.4080 -2.8280
C 0.0278 0.5135 2.2002
S 0.4741 -1.0910 2.8872
S -1.2488 0.5160 0.9179
H -1.8862 -1.5175 2.8824
C -1.0996 -1.5387 3.6332
C -0.7225 1.1549 -2.2573
C 0.8806 -0.7474 -2.4222
H -0.2175 1.6810 -3.0684
H 1.3798 -0.2572 -3.2590
H 0.2173 -1.1700 0.1354
C 0.2690 0.2917 -1.4831
H -1.5124 0.5407 -2.6932
H -1.1855 1.8955 -1.6051
H -0.9934 -2.5486 4.0206
C -0.4578 -0.4771 -0.3727
H 0.9637 1.9368 -0.2551
H 2.0987 0.5760 -0.3488
C 1.3767 1.1708 -0.9120
H 0.9520 0.9452 1.8229
H -1.3439 -0.8637 4.4508
H 1.9118 1.6730 -1.7188
H 1.6162 -1.3613 -1.9004
H -1.2568 -1.0742 -0.8156

Harmonic vibrations (cm^-1): 34, 60, 76, 139, 160, 173, 214, 235, 271, 282, 310, 320, 333, 358, 391, 405, 468, 669, 715, 734, 766, 790, 811, 877, 934, 954, 956, 962, 979, 992, 1049, 1051, 1156, 1190, 1221, 1237, 1290, 1310, 1321, 1352, 1398, 1400, 1424, 1435, 1463, 1472, 1486, 1493, 1494, 1497, 1512, 1513, 1527, 3021, 3022, 3026, 3034, 3044, 3062, 3087, 3096, 3098, 3102, 3104, 3107, 3111, 3130, 3134, 3151
Zero-point energy: 137.2 kcal/mol
Entropy at 298.15 K (vibrations below 60 cm^-1 counted as 60): 460.5 J/(mol K)
Rotational constants (GHz): 2.171, 0.584, 0.549

CS(=O)(=O)c1c[nH]c2cc(F)ccc12, C9H8FNO2S:

22
C9H8FNO2S
C -1.5964 0.3051 0.3392
C -1.4361 -1.3299 -1.9926
H 2.4901 2.2403 0.6133
N 0.9677 -1.5579 -1.3052
C 0.9449 -0.2858 0.5195
O 0.4631 0.5478 2.9017
H -3.6697 0.5086 -0.2043
C 1.7216 2.2104 1.3798
H -1.4108 -1.9492 -2.8766
C -2.6020 -0.7202 -1.5898
C 1.7288 -1.0742 -0.2783
O 2.8108 0.0218 2.2481
H -1.6632 0.8982 1.2398
F -3.7088 -0.9112 -2.3276
H 2.7687 -1.3254 -0.1672
H 2.0257 2.7804 2.2550
C -0.3237 -1.0918 -1.1847
S 1.5145 0.5432 1.9274
H 0.7705 2.5757 1.0011
C -2.7087 0.0831 -0.4501
C -0.3810 -0.2813 -0.0344
H 1.2942 -2.1875 -2.0140

Harmonic vibrations (cm^-1): 45, 74, 104, 155, 218, 220, 269, 289, 311, 340, 372, 406, 436, 464, 481, 512, 521, 569, 626, 630, 632, 756, 764, 787, 825, 829, 848, 855, 966, 972, 973, 977, 1039, 1106, 1140, 1164, 1177, 1258, 1268, 1321, 1348, 1353, 1366, 1376, 1430, 1460, 1462, 1487, 1544, 1566, 1633, 1678, 3058, 3163, 3175, 3206, 3216, 3222, 3275, 3680
Zero-point energy: 100.6 kcal/mol
Entropy at 298.15 K (vibrations below 60 cm^-1 counted as 60): 450.2 J/(mol K)
Rotational constants (GHz): 1.480, 0.375, 0.321

c1cc(CSCc2ccncc2)ccn1, C12H12N2S:

27
C12H12N2S
S -1.6219 -1.8397 -0.2309
H 0.2673 -1.0141 -1.4636
H -1.3436 -1.6602 2.0789
H -3.5918 2.9086 -1.2010
C 1.2691 -2.4090 1.1744
H -1.2179 -0.0652 1.3379
H 3.1901 -3.3634 1.1382
C 2.6550 -2.4276 1.2347
N -1.5956 3.3987 -1.1529
C -2.3912 1.1353 -1.3344
C 2.7643 -0.1775 1.5302
H -3.2370 0.4625 -1.3716
H 0.7173 -3.3248 1.0131
H 3.3830 0.7002 1.6673
C -1.0901 0.6391 -1.3730
N 3.4105 -1.3370 1.4064
H 0.9783 1.2330 -1.3165
C 0.6018 -1.1932 1.3058
H 0.4435 3.6451 -1.1263
C -0.8067 -0.8312 -1.4931
C -0.3537 2.9154 -1.1900
C -2.5881 2.5046 -1.2290
C 1.3786 -0.0548 1.4867
H 0.9153 0.9174 1.5891
C -0.8967 -1.1034 1.2550
C -0.0525 1.5609 -1.2974
H -1.1873 -1.2199 -2.4380

Harmonic vibrations (cm^-1): 20, 22, 57, 57, 100, 170, 179, 261, 315, 335, 346, 384, 387, 484, 488, 570, 577, 674, 675, 710, 732, 758, 768, 824, 826, 836, 839, 865, 886, 890, 942, 981, 984, 1004, 1005, 1008, 1008, 1090, 1091, 1104, 1104, 1164, 1187, 1227, 1232, 1241, 1244, 1257, 1265, 1288, 1293, 1367, 1368, 1442, 1443, 1466, 1470, 1530, 1530, 1610, 1611, 1644, 1646, 3054, 3054, 3107, 3108, 3169, 3170, 3174, 3174, 3189, 3190, 3197, 3197
Zero-point energy: 135.3 kcal/mol
Entropy at 298.15 K (vibrations below 60 cm^-1 counted as 60): 474.2 J/(mol K)
Rotational constants (GHz): 0.943, 0.367, 0.292

COC(=O)Nc1cc2nccnc2cn1, C9H8N4O2:

23
C9H8N4O2
O 1.0068 2.6725 2.5786
H -1.7711 -4.3503 -1.7068
H 0.4362 0.6658 -3.5427
H 1.5780 1.8759 4.4084
C -0.3075 -0.9772 -2.3630
O 0.1510 0.5815 2.6504
H 1.3576 3.6443 4.3032
N 0.5313 1.1108 -1.5401
H -1.3299 -3.5614 -4.0325
C 0.2905 0.6721 -0.2751
C -1.0945 -2.9201 -3.1930
H -0.4172 -0.8716 1.0441
N 0.6478 1.6304 0.6676
C 0.2426 0.3131 -2.5375
N -0.5828 -1.7429 -3.4520
C -0.2405 -0.5615 0.0283
H 1.0165 2.4848 0.2849
C 0.9646 2.6784 4.0087
C -0.5514 -1.4145 -1.0458
H -0.0571 2.5568 4.3577
C 0.5594 1.5295 2.0267
N -1.0859 -2.6489 -0.8037
C -1.3445 -3.3675 -1.8666

Harmonic vibrations (cm^-1): 40, 61, 106, 115, 142, 176, 183, 259, 299, 299, 368, 434, 440, 484, 540, 561, 579, 595, 625, 724, 750, 785, 795, 801, 824, 874, 915, 959, 962, 972, 993, 994, 1036, 1104, 1174, 1190, 1196, 1227, 1237, 1254, 1298, 1340, 1382, 1396, 1453, 1476, 1491, 1497, 1505, 1512, 1568, 1607, 1617, 1659, 1801, 3068, 3152, 3166, 3181, 3182, 3184, 3255, 3632
Zero-point energy: 107.9 kcal/mol
Entropy at 298.15 K (vibrations below 60 cm^-1 counted as 60): 459.9 J/(mol K)
Rotational constants (GHz): 1.938, 0.295, 0.257